**Car of single atoms of H and O, H12O13, calculated**

Start (Å):
O -3.31 -0.07 -0.06
O -1.39 -0.09 -0.01
H -0.40 0.07 -0.11
O 0.47 0.16 0.08
H 1.61 -0.03 -0.04
O 2.64 -0.05 0.01
H 3.26 0.29 0.04
O 3.42 1.31 0.00
H 2.63 1.42 -0.03
O 1.66 1.53 0.03
H 1.13 2.41 -0.00
O 0.31 2.79 0.04
H -0.60 2.69 0.02
O -1.45 2.42 -0.05
H -1.93 1.66 -0.02
O -2.75 1.36 -0.07
H -3.22 1.04 -0.06
O -1.11 -1.11 -0.06
H -3.06 -1.00 0.13
O -2.64 -1.86 -0.04
H -1.46 -1.79 0.09
O 3.05 -1.10 0.01
H 1.05 -1.09 0.08
O 1.61 -1.90 -0.13
H 2.55 -1.86 -0.03

Relaxed: H2O2, 3 HO2, 2 H2O and 3 HO
Energy released: 1671 kcal/mol, ±2%

Relaxed positions (Å):
O -4.13 0.91 -1.06
O -1.46 -1.02 -0.13
H -0.07 -0.46 0.39
O 0.76 0.03 0.71
H 1.50 -0.65 0.87
O 5.69 -0.75 -0.50
H 4.89 -0.25 -0.84
O 3.56 0.55 -1.37
H 2.64 0.57 -0.95
O 1.16 0.78 -0.49
H 0.63 2.29 -0.17
O 0.28 3.23 -0.01
H -1.45 3.42 -0.29
O -2.42 3.50 -0.41
H -2.56 3.86 -1.28
O -3.63 1.29 0.11
H -3.18 2.17 -0.10
O -2.07 -1.49 0.95
H -4.49 -0.72 -0.56
O -4.48 -1.62 -0.13
H -3.01 -1.64 0.63
O 5.19 -1.58 0.41
H 2.67 -1.97 2.05
O 2.57 -1.68 1.15
H 3.47 -1.57 0.79

Heated to 2200 K, 1.5 ps at each temperature: 3 HO2, 3 H2O (water), 3 HO and O

* * *

**Ladder of single atoms of C, H and S, C3H8S6**

Start (Å):
H 0.04 -0.01 -0.01
C -0.01 1.17 -0.01
S 0.06 2.57 0.02
H -0.03 3.77 -0.15
H -0.03 5.03 0.09
H -0.00 6.14 0.01
S -0.08 7.36 0.08
H 2.66 -0.00 0.02
S 2.53 1.21 0.06
C 2.54 2.50 -0.11
S 2.65 3.77 0.04
S 2.73 4.99 0.09
H 2.62 6.29 0.09
H 2.60 7.44 -0.00
H 1.45 1.42 0.03
S 1.36 3.81 0.02
C 1.24 6.36 -0.03

Relaxed: CH3S2, CHS, 2 H2S (hydrogen sulfide) and CS
Energy released: 2052 kcal/mol, ±2%